Effects of one substituent, calculated (isolated molecules, 298.15 K, ±0.6 kcal/mol)

Addition of methanol to the carbonyl group with CO:

substituent	molecule	product	reaction enthalpy (kcal/mol)
methoxycarbonyl	COC(=O)C(=O)Cc1ccc(Cl)cc1	COC(=O)C(O)(Cc1ccc(Cl)cc1)OC	-13.9
H	O=CCc1ccc(Cl)cc1	COC(O)Cc1ccc(Cl)cc1	-13.8
carboxy	O=C(O)C(=O)Cc1ccc(Cl)cc1	COC(O)(Cc1ccc(Cl)cc1)C(=O)O	-12.5
aminomethyl	NCC(=O)Cc1ccc(Cl)cc1	COC(O)(CN)Cc1ccc(Cl)cc1	-12.4
vinyl	C=CC(=O)Cc1ccc(Cl)cc1	C=CC(O)(Cc1ccc(Cl)cc1)OC	-9.4
dimethylphosphino	CP(C)C(=O)Cc1ccc(Cl)cc1	COC(O)(Cc1ccc(Cl)cc1)P(C)C	-7.4
tert-butyl	CC(C)(C)C(=O)Cc1ccc(Cl)cc1	COC(O)(Cc1ccc(Cl)cc1)C(C)(C)C	-7.1

Bond dissociation enthalpy:

substituent	molecule	product	bond dissociation enthalpy (kcal/mol)
hydroxymethyl	OCc1ccc2c(CO)c[nH]c2c1	OCc1[c]cc2c(CO)c[nH]c2c1 + [H]	112.8
formyl	O=Cc1c[nH]c2cc(CO)ccc12	O=Cc1c[nH]c2cc(CO)[c]cc12 + [H]	112.9
methoxycarbonyl	COC(=O)c1c[nH]c2cc(CO)ccc12	COC(=O)c1c[nH]c2cc(CO)[c]cc12 + [H]	113.0
isopropyl	CC(C)c1c[nH]c2cc(CO)ccc12	CC(C)c1c[nH]c2cc(CO)[c]cc12 + [H]	113.0
acetyl	CC(=O)c1c[nH]c2cc(CO)ccc12	CC(=O)c1c[nH]c2cc(CO)[c]cc12 + [H]	113.0
H	OCc1ccc2cc[nH]c2c1	OCc1[c]cc2cc[nH]c2c1 + [H]	113.0
aminomethyl	NCc1c[nH]c2cc(CO)ccc12	NCc1c[nH]c2cc(CO)[c]cc12 + [H]	113.0
benzyl	OCc1ccc2c(Cc3ccccc3)c[nH]c2c1	OCc1[c]cc2c(Cc3ccccc3)c[nH]c2c1 + [H]	113.0
phenyl	OCc1ccc2c(-c3ccccc3)c[nH]c2c1	OCc1[c]cc2c(-c3ccccc3)c[nH]c2c1 + [H]	113.0
carbamoyl	NC(=O)c1c[nH]c2cc(CO)ccc12	NC(=O)c1c[nH]c2cc(CO)[c]cc12 + [H]	113.0
carboxy	O=C(O)c1c[nH]c2cc(CO)ccc12	O=C(O)c1c[nH]c2cc(CO)[c]cc12 + [H]	113.1
tert-butyl	CC(C)(C)c1c[nH]c2cc(CO)ccc12	CC(C)(C)c1c[nH]c2cc(CO)[c]cc12 + [H]	113.2
acetoxy	CC(=O)Oc1c[nH]c2cc(CO)ccc12	CC(=O)Oc1c[nH]c2cc(CO)[c]cc12 + [H]	113.2
nitro	O=[N+]([O-])c1c[nH]c2cc(CO)ccc12	O=[N+]([O-])c1c[nH]c2cc(CO)[c]cc12 + [H]	113.2
trifluoromethyl	OCc1ccc2c(C(F)(F)F)c[nH]c2c1	OCc1[c]cc2c(C(F)(F)F)c[nH]c2c1 + [H]	113.2
methylsulfonyl	CS(=O)(=O)c1c[nH]c2cc(CO)ccc12	CS(=O)(=O)c1c[nH]c2cc(CO)[c]cc12 + [H]	113.2
methoxy	COc1c[nH]c2cc(CO)ccc12	COc1c[nH]c2cc(CO)[c]cc12 + [H]	113.2
bromo	OCc1ccc2c(Br)c[nH]c2c1	OCc1[c]cc2c(Br)c[nH]c2c1 + [H]	113.3
cyano	N#Cc1c[nH]c2cc(CO)ccc12	N#Cc1c[nH]c2cc(CO)[c]cc12 + [H]	113.3
acetamido	CC(=O)Nc1c[nH]c2cc(CO)ccc12	CC(=O)Nc1c[nH]c2cc(CO)[c]cc12 + [H]	113.8

substituent	molecule	product	bond dissociation enthalpy (kcal/mol)
amino	NC1CN1	NC1[CH]N1 + [H]	103.5
hydroxy	OC1CN1	OC1[CH]N1 + [H]	103.8
tert-butyl	CC(C)(C)C1CN1	CC(C)(C)C1[CH]N1 + [H]	104.2
fluoro	FC1CN1	FC1[CH]N1 + [H]	104.5
methylthio	CSC1CN1	CSC1[CH]N1 + [H]	104.6
propynyl	CC#CC1CN1	CC#CC1[CH]N1 + [H]	104.6
isopropyl	CC(C)C1CN1	CC(C)C1[CH]N1 + [H]	104.7
methyl	CC1CN1	CC1[CH]N1 + [H]	104.7
ethynyl	C#CC1CN1	C#CC1[CH]N1 + [H]	104.8
dimethylphosphino	CP(C)C1CN1	CP(C)C1[CH]N1 + [H]	104.8
propargyl	C#CCC1CN1	C#CCC1[CH]N1 + [H]	104.9
2-hydroxyethyl	OCCC1CN1	OCCC1[CH]N1 + [H]	104.9
2-thienyl	c1csc(C2CN2)c1	[CH]1NC1c1cccs1 + [H]	105.0
dimethylamino	CN(C)C1CN1	CN(C)C1[CH]N1 + [H]	105.3
4-methoxyphenyl	COc1ccc(C2CN2)cc1	COc1ccc(C2[CH]N2)cc1 + [H]	105.3
4-methylphenyl	Cc1ccc(C2CN2)cc1	Cc1ccc(C2[CH]N2)cc1 + [H]	105.3
phenyl	c1ccc(C2CN2)cc1	[CH]1NC1c1ccccc1 + [H]	105.3
cyano	N#CC1CN1	N#CC1[CH]N1 + [H]	105.4
cyclopropyl	C1CC1C1CN1	[CH]1NC1C1CC1 + [H]	105.4
hydroxymethyl	OCC1CN1	OCC1[CH]N1 + [H]	105.7